Isomers, calculated (gas phase, 298.15 K, from a machine-learned potential, ±0.015 eV)

C15H22ClN3O:

| isomer | relative enthalpy (eV) |
| --- | --- |
| C[C@@H]1O[C@@]2(C)CNC[C@@H]2C[C@@H]1CCc1cncnc1Cl | 0.386 |
| C[C@@H]1O[C@@]2(C)CNC[C@H]2C[C@@H]1CCc1cncnc1Cl | 0.049 |
| C[C@@H]1O[C@]2(C)CNC[C@@H]2C[C@@H]1CCc1cncnc1Cl | 0.001 |
| C[C@@H]1O[C@@]2(C)CNC[C@H]2C[C@H]1CCc1cncnc1Cl | 0.000 |

C5H10OS2:

| isomer | relative enthalpy (eV) |
| --- | --- |
| C=CCSC[S@@](C)=O | 1.559 |
| CS/C=C\C[S@@](C)=O | 1.500 |
| CS/C=C(\O)CSC | 0.696 |
| CCC(=S)OCSC | 0.664 |
| CCOC(=S)CSC | 0.597 |
| CCCOC(=S)CS | 0.563 |
| CS[C@@H](CS)CC=O | 0.560 |
| CSCC(=O)CSC | 0.364 |
| CC(=O)CCSCS | 0.287 |
| CCSC(=O)CSC | 0.065 |
| CCCSC(=O)CS | 0.028 |
| CCCC(=O)SCS | 0.000 |